**Enthalpies of isomers (computed, gas phase, 298.15 K)**

C8H13F3N2O3S (±0.03 eV):

isomer: ΔH relative to the lowest isomer listed (eV)
O=S(=O)(NC1CC1)[C@H]1CCN[C@@H]1OC(F)(F)F: 1.241
CC(=O)N1C[C@H](C(F)(F)F)CN[C@H]1S(C)(=O)=O: 0.000

C15H16O2 (±0.03 eV):

C#CC/C=C/CO[C@H](C=C)Oc1ccccc1: 4.841
C=C[C@H](C#CC)OC(=O)Cc1ccc(C)cc1: 3.098
COC(=O)/C=C/C=C/C=C/Cc1ccccc1: 2.212
COC(=O)c1cccc2ccc(C(C)C)cc12: 0.496
CC(C)(C)c1ccc2cccc(C(=O)O)c2c1: 0.000

C12H10BN5O2 (±0.04 eV):

OB(O)c1nnncc1Nc1cnc2ccccc2c1: 1.198
OB(O)c1ncnn1/C=C/c1ncnc2ccccc12: 0.000

C8H13O3P (±0.02 eV):

CP(C)[C@H](O)/C=C\C(=O)[C@H]1CO1: 2.184
CP(C)COC(=O)/C=C/[C@H]1CO1: 1.730
CC#CCOC(=O)OCP(C)C: 1.627
C=C[C@H](O/C=C/P(C)C)C(=O)O: 1.157
CC(=O)C(=O)/C=C/[C@H](O)P(C)C: 1.055
C=C[C@H](O/C=C/C(=O)O)P(C)C: 0.974
CC(=O)O[C@H](C=O)/C=C/P(C)C: 0.723
COC(=O)/C=C\[C@H](C=O)P(C)C: 0.654
COC(=O)CC(=O)/C=C/P(C)C: 0.548
CP(C)[C@H](C=O)/C=C/CC(=O)O: 0.306
CC(=O)CC(=O)C(=O)CP(C)C: 0.256
CP(C)CC(=O)/C=C/CC(=O)O: 0.000

C7H11N3O3 (±0.01 eV):

CC(=O)N[C@H]1NC(=O)[C@H]1NC(C)=O: 0.025
CC(=O)N[C@H]1NC(=O)[C@@H]1NC(C)=O: 0.000

C11H14N4O (±0.03 eV):

c1cnnc(/N=N/[C@H]2C[C@H]3CCOC[C@H]32)c1: 3.388
CC(C)(C)c1ccc(Nc2cnon2)cn1: 1.997
CC(C)(C)c1nnc2cccc(NO)c2n1: 1.837
N#Cc1nc(OC[C@H]2[C@@H]3CCNC[C@@H]32)c[nH]1: 1.608
CO[C@H]1CNc2[nH]c3c(NN)cccc3c21: 1.409
O=C(N[C@H]1CC[C@H]2N[C@H]2C1)c1ccnnc1: 1.354
CN(C)c1ccccc1[C@H](O)c1c[nH]nn1: 1.233
CCc1nncc2nc(N(C)C)c(O)cc12: 0.650
c1cn(CO[C@H]2CCCc3n[nH]cc32)cn1: 0.559
CCOc1cccc(N(C)c2nc[nH]n2)c1: 0.526
CN(C)[C@H]1CNc2ncc3ncoc3c2C1: 0.215
CC(C)n1ncnc1[C@H](O)c1cccnc1: 0.000

C11H15NOS (±0.03 eV):

CSc1cccc(C(=O)CN(C)C)c1: 1.136
CS[C@H]1COC[C@@H](N)c2ccccc21: 1.087
CCc1cccc(C(=O)NCSC)c1: 0.000

C18H19NO3 (±0.04 eV):

N#CCc1ccc(OC(=O)[C@H]2CC[C@@H]3C[C@@H]32)c(OC2CC2)c1: 3.538
CN[C@H](C(=O)c1ccccc1C)c1ccccc1C(=O)OC: 1.535
NC(=O)[C@H]1CCCC[C@@H]1C(=O)Oc1ccc2ccccc2c1: 0.000